# Conformers, computed (isolated molecules, atoms numbered as in the SMILES, hydrogens last, ±0.1 kcal/mol)

## CN(C)NC(=S)NCC#N

conformer	shape	ΔE (kcal/mol)
1	C1-N2-N4-C5 -140°; N2-N4-C5-S6 -166°; N4-C5-N7-C8 175°; C5-N7-C8-C9 177°	0.00
2	C1-N2-N4-C5 155°; N2-N4-C5-S6 148°; N4-C5-N7-C8 -22°; C5-N7-C8-C9 101°	4.89
3	C1-N2-N4-C5 72°; N2-N4-C5-S6 176°; N4-C5-N7-C8 -177°; C5-N7-C8-C9 -175°	7.46
4	C1-N2-N4-C5 -67°; N2-N4-C5-S6 180°; N4-C5-N7-C8 -170°; C5-N7-C8-C9 90°	7.87

## C=C/C=C(\O)C(=O)c1ccc(C(F)(F)F)cc1

conformer	shape	ΔE (kcal/mol)
1	C1-C2-C3-C4 -178°; C3-C4-O5-H22 173°; C3-C4-C6-O7 -167°; C4-C6-C8-C9 45°; C10-C11-C12-F13 -151°; hydrogen bond O5-H···O7 1.98 Å	0.00
2	C1-C2-C3-C4 180°; C3-C4-O5-H22 -173°; C3-C4-C6-O7 168°; C4-C6-C8-C9 140°; C10-C11-C12-F13 -22°; hydrogen bond O5-H···O7 1.97 Å	0.01
3	C1-C2-C3-C4 -3°; C3-C4-O5-H22 -173°; C3-C4-C6-O7 168°; C4-C6-C8-C9 138°; C10-C11-C12-F13 150°; hydrogen bond O5-H···O7 1.96 Å	1.95
4	C1-C2-C3-C4 -4°; C3-C4-O5-H22 -173°; C3-C4-C6-O7 168°; C4-C6-C8-C9 140°; C10-C11-C12-F13 78°; hydrogen bond O5-H···O7 1.95 Å	1.97